**Tautomers (computed, gas phase, 298.15 K, from a machine-learned potential, ±2 kJ/mol)**

tautomer A,tautomer B,ΔH (A to B) (kJ/mol),ΔG (A to B) (kJ/mol)
S=c1cc[nH]cc1Br,Sc1ccncc1Br,-34,-36
S=C1C=CN=CC1Br,Sc1ccncc1Br,-110,-109
S=c1cc[nH]cc1Cc1ccccc1,Sc1ccncc1Cc1ccccc1,-19,-20
S=C1C=CN=CC1Cc1ccccc1,Sc1ccncc1Cc1ccccc1,-108,-108
S=C1C=NC=CC1c1ccccc1,Sc1cnccc1-c1ccccc1,-128,-128
S=C1C=NC=CC1Cc1ccccc1,Sc1cnccc1Cc1ccccc1,-122,-121